# Deprotonation enthalpies, calculated (gas phase, 298.15 K, ±0.02 eV)

## O=[N+]([O-])C1C=CNC=C1

| ion formed | atom | deprotonation enthalpy (eV) |
| --- | --- | --- |
| O=[N+]([O-])[C-]1C=CNC=C1 | C | 15.037 |

## O=[N+]([O-])c1ccc(C2C=CNC=C2)cc1

| ion formed | atom | deprotonation enthalpy (eV) |
| --- | --- | --- |
| O=[N+]([O-])c1ccc(C2C=C[N-]C=C2)cc1 | N | 15.190 |

## OCCC1C=CNC=C1

| ion formed | atom | deprotonation enthalpy (eV) |
| --- | --- | --- |
| OCCC1C=C[N-]C=C1 | N | 15.451 |
| [O-]CCC1C=CNC=C1 | O | 16.303 |